# Computed enthalpies of isomers (gas phase, 298.15 K)

## C10H10N8O4S (±1 kcal/mol)

| isomer | ΔH relative to the lowest isomer listed (kcal/mol) |
| --- | --- |
| CC(=O)n1nc(C(N)=O)nc1/N=N/c1ccncc1S(N)(=O)=O | 0.0 |
| O=S(=O)(CC(/C=N/OCO)=N\c1ncncn1)c1cnncn1 | 66.7 |

## C14H25N4OP (±0.3 kcal/mol)

| isomer | ΔH relative to the lowest isomer listed (kcal/mol) |
| --- | --- |
| CN(C)[C@@]1(N)CC[C@H]([C@@H](O)c2ccnc(P(C)C)n2)C1 | 0.0 |
| CN(C)[C@@]1(N)CC[C@H]([C@H](O)c2ccnc(P(C)C)n2)C1 | 0.1 |
| CN(C)[C@@]1(N)CC[C@@H]([C@H](O)c2ccnc(P(C)C)n2)C1 | 2.8 |
| CN(C)[C@@]1(N)CC[C@@H]([C@@H](O)c2ccnc(P(C)C)n2)C1 | 4.0 |

## C15H20N6 (±0.9 kcal/mol)

| isomer | ΔH relative to the lowest isomer listed (kcal/mol) |
| --- | --- |
| CN(C)c1nccc(/N=N/c2[nH]cc3c2CCCCC3)n1 | 0.0 |
| C[C@@H](N(C)c1cccnc1)N(C)[C@@H]1Cc2ncnnc2C1 | 25.3 |

## C10H8ClF3 (±0.2 kcal/mol)

| isomer | ΔH relative to the lowest isomer listed (kcal/mol) |
| --- | --- |
| FC(F)(F)c1ccc(/C=C/CCl)cc1 | 0.0 |
| FC(F)(F)c1ccc(/C=C\CCl)cc1 | 1.3 |

## C6H7F2NO2 (±0.5 kcal/mol)

| isomer | ΔH relative to the lowest isomer listed (kcal/mol) |
| --- | --- |
| C[C@@H]1C(=O)NC(=O)[C@H]1C(F)F | 0.0 |
| N#C[C@@H](CC(=O)O)CC(F)F | 16.5 |
| N#CCCOC(=O)CC(F)F | 26.3 |
| CC(=O)OC[C@@H](C#N)C(F)F | 27.5 |
| COC(=O)[C@@H](C#N)CC(F)F | 29.9 |
| CC(=O)[C@@H]1NC(=O)[C@H]1C(F)F | 33.7 |
| CC(=O)CC(=O)/N=C/C(F)F | 40.9 |
| CC#C[C@@H](NC(F)F)C(=O)O | 53.3 |
| O=C1N[C@@H](C(F)F)[C@H]1[C@@H]1CO1 | 60.9 |
| OCCc1cc(C(F)F)no1 | 63.8 |
| C=C/C=N/OC(=O)CC(F)F | 71.5 |
| CN(O)c1ccc(C(F)F)o1 | 84.3 |

## C7H14N2O2S (±0.2 kcal/mol)

| isomer | ΔH relative to the lowest isomer listed (kcal/mol) |
| --- | --- |
| NS(=O)(=O)[C@@]12CCC[C@@H]1NCC2 | 0.0 |
| NS(=O)(=O)[C@@]12CCC[C@H]1NCC2 | 14.7 |

## C13H15N (±0.2 kcal/mol)

| isomer | ΔH relative to the lowest isomer listed (kcal/mol) |
| --- | --- |
| CC(C)(C)/C=C/c1ccc(C#N)cc1 | 0.0 |
| CC(C)(C)/C=C\c1ccc(C#N)cc1 | 5.9 |

## C9H19NO2Si (±0.2 kcal/mol)

| isomer | ΔH relative to the lowest isomer listed (kcal/mol) |
| --- | --- |
| CN(C)/C(O)=C/C(=O)C[Si](C)(C)C | 0.0 |
| CN(C)/C(O)=C\C(=O)C[Si](C)(C)C | 18.5 |